# Bonds broken and formed (computed, gas phase, 298.15 K, bond dissociation enthalpies in kcal/mol, machine-learned potential, ±0.5 kcal/mol)

O=Cc1nccc(F)n1 + Br → O=CBr + Fc1ccncn1; broken C-C in O=Cc1nccc(F)n1 91.5, Br-H in Br 87.2; formed C-Br in O=CBr 67.7, C-H in Fc1ccncn1 109.7; ΔH 178.7 - 177.4 = 1.3 kcal/mol